Computed positions (Å), relaxed positions (Å), forces (eV/Å, ±0.009) and work on the way back, half of force times distance (eV), a distorted molecule. Atoms in the order of the SMILES, hydrogens last

CC(=O)OC[C@H](CN)CF

22
positions, relaxed positions, forces, work
C -3.258 -1.987 0.522 -3.063 -2.186 0.452 6.483 -2.806 1.070 0.874
C -2.438 -0.931 -0.154 -2.469 -0.984 -0.218 -7.167 4.898 -7.598 0.224
O -3.088 -0.243 -1.193 -3.018 -0.294 -1.037 3.152 -3.429 5.295 0.611
O -1.237 -0.609 0.060 -1.216 -0.757 0.222 0.275 -4.491 4.907 0.733
C -0.546 0.450 -0.370 -0.560 0.370 -0.379 -2.670 3.071 -2.791 -0.092
C 0.845 0.387 0.029 0.824 0.471 0.225 -0.722 3.187 2.998 0.435
C 1.374 1.714 -0.499 1.525 1.730 -0.280 -5.804 3.711 18.525 1.620
N 2.528 2.122 0.606 2.760 1.951 0.466 1.844 -0.478 -11.172 1.037
C 1.618 -0.855 0.012 1.651 -0.765 -0.058 10.120 11.761 -6.722 0.931
F 1.879 -1.029 -1.389 1.764 -0.939 -1.438 -0.043 -0.926 -0.247 -0.033
H -3.152 -2.051 1.621 -3.076 -2.038 1.529 -0.118 0.364 -0.578 0.024
H -4.150 -2.325 0.184 -4.070 -2.344 0.083 -2.905 0.551 -1.304 -0.056
H -2.612 -2.958 0.156 -2.447 -3.060 0.245 -1.075 1.740 1.106 -0.128
H -0.585 0.281 -1.437 -0.513 0.224 -1.457 -0.099 1.212 -0.859 -0.030
H -1.158 1.495 -0.056 -1.145 1.268 -0.182 1.868 -2.788 -0.942 0.388
H 0.821 0.578 1.099 0.722 0.542 1.313 -0.110 0.137 0.623 0.070
H 0.734 2.758 -0.226 0.827 2.572 -0.227 0.725 -3.518 -1.786 0.362
H 1.826 1.710 -1.224 1.783 1.590 -1.330 7.915 0.083 -13.856 0.559
H 3.288 2.654 0.088 3.338 2.637 0.002 -1.525 -0.984 1.628 -0.100
H 2.515 2.184 1.502 2.555 2.318 1.387 -0.948 0.555 6.771 -0.371
H 1.110 -1.530 0.254 1.177 -1.658 0.342 -6.659 -10.522 4.474 0.647
H 2.716 -0.559 0.343 2.655 -0.649 0.341 -2.537 -1.330 0.458 0.137

Sum of the work: 7.843 eV. Energy above the relaxed shape: 8.418 eV